Bond strengths of C#CC=CB(O)O, computed (isolated molecules, 298.15 K, from a machine-learned potential, ±0.019 eV):

{"bond": "C-H", "radicals_formed": "C#C[C]=CB(O)O + [H] (hydrogen atom)", "bond_dissociation_enthalpy_ev": 4.347}
{"bond": "C-H", "radicals_formed": "C#CC=[C]B(O)O + [H] (hydrogen atom)", "bond_dissociation_enthalpy_ev": 4.708}
{"bond": "O-H", "radicals_formed": "C#CC=CB([O])O + [H] (hydrogen atom)", "bond_dissociation_enthalpy_ev": 5.101}
{"bond": "C-B", "radicals_formed": "[CH]=CC#C + O[B]O", "bond_dissociation_enthalpy_ev": 5.203}
{"bond": "C-H", "radicals_formed": "[C]#CC=CB(O)O + [H] (hydrogen atom)", "bond_dissociation_enthalpy_ev": 5.679}
{"bond": "C-C", "radicals_formed": "[C]#C + [CH]=CB(O)O", "bond_dissociation_enthalpy_ev": 5.971}
{"bond": "B-O", "radicals_formed": "C#CC=C[B]O + [OH] (hydroxyl radical)", "bond_dissociation_enthalpy_ev": 6.500}